A distorted molecule, calculated positions (Å), displacements from the relaxed shape (Å), forces (eV/Å, ±0.009) and work on the way back, half of force times distance (eV). Atoms in the order of the SMILES, hydrogens last

## CC(C)C/C(O)=C/Cl

atom x y z dx dy dz Fx Fy Fz work
C1 -0.82 1.44 -0.04 0.01 0.00 -0.02 -0.28 0.47 0.49 0.01
C2 0.52 0.83 0.12 -0.03 0.01 0.00 2.13 0.02 0.92 0.03
C3 1.59 1.61 -0.70 0.00 0.00 -0.03 -0.35 -0.56 2.27 0.03
C4 0.55 -0.62 -0.29 -0.01 0.02 0.05 0.33 -0.57 -1.68 0.05
C5 -0.34 -1.52 0.48 0.02 -0.01 0.02 -1.50 -0.20 -0.69 0.02
O6 -0.07 -1.59 1.77 -0.05 -0.02 0.00 2.33 1.59 0.35 0.07
C7 -1.42 -2.13 -0.04 -0.01 0.02 0.03 -0.21 -0.09 -1.56 0.02
Cl8 -2.45 -3.10 0.97 -0.01 0.02 0.03 0.08 0.04 -0.06 0.00
H9 -1.14 1.44 -1.06 0.00 0.01 0.01 -0.19 -0.13 -0.57 0.00
H10 -0.83 2.47 0.30 -0.01 -0.01 -0.01 -0.03 0.12 0.08 0.00
H11 -1.52 0.88 0.56 0.05 -0.03 0.00 -0.68 -0.14 0.18 0.01
H12 0.83 0.83 1.21 0.00 0.00 0.03 -0.37 0.33 -1.09 0.02
H13 1.35 1.61 -1.71 0.00 0.01 0.02 -0.33 -0.05 -1.66 0.02
H14 1.63 2.63 -0.34 0.01 -0.02 0.00 -0.09 0.61 0.05 0.01
H15 2.57 1.20 -0.53 -0.02 0.02 0.02 0.36 -0.31 -0.14 0.01
H16 0.29 -0.68 -1.38 0.03 0.01 0.01 -0.11 -0.10 0.73 0.00
H17 1.55 -1.06 -0.25 -0.02 -0.02 0.01 0.12 0.31 0.25 0.00
H18 -0.63 -2.15 2.23 0.03 -0.02 0.01 -1.51 -1.37 0.81 0.00
H19 -1.68 -2.11 -1.12 0.00 -0.01 -0.02 0.30 0.02 1.32 0.01

Sum of the work: 0.33 eV. Energy above the relaxed shape: 0.32 eV